Bonds broken and formed (computed, gas phase, 298.15 K, bond dissociation enthalpies in kcal/mol, machine-learned potential, ±0.5 kcal/mol)

C=COC(C=C)C(C)C + S -> CC(C)S + C=CCOC=C
Broken: C-C in C=COC(C=C)C(C)C 72.0, S-H in S 90.9
Formed: C-S in CC(C)S 73.7, C-H in C=CCOC=C 82.9
ΔH = 162.9 - 156.6 = 6.3 kcal/mol

C=COC(C=C)CC + CCl -> C=CC + C=COC(Cl)CC
Broken: C-C in C=COC(C=C)CC 97.8, C-Cl in CCl 83.6
Formed: C-C in C=CC 101.1, C-Cl in C=COC(Cl)CC 84.2
ΔH = 181.4 - 185.3 = -3.9 kcal/mol

C=COC(C=C)CCl + C -> CCCl + C=CCOC=C
Broken: C-C in C=COC(C=C)CCl 71.4, C-H in C 104.7
Formed: C-C in CCCl 89.2, C-H in C=CCOC=C 82.9
ΔH = 176.1 - 172.1 = 4.0 kcal/mol

C=COC(C=C)CF + [H][H] -> C=CC(O)CF + C=C
Broken: O-C in C=COC(C=C)CF 101.9, H-H in [H][H] 104.1
Formed: O-H in C=CC(O)CF 108.8, C-H in C=C 110.5
ΔH = 206.0 - 219.3 = -13.3 kcal/mol